# Calculated torsional profiles of N#C[C@@H](N)C[SiH3] (isolated molecules, the rest relaxed at each angle, atoms numbered as in the SMILES, hydrogens last, from a machine-learned potential, ±0.4 kJ/mol)

{"c2_c3_c5_si6_angle_degrees": -165, "energy_kj_per_mol": 3.2}
{"c2_c3_c5_si6_angle_degrees": -150, "energy_kj_per_mol": 7.9}
{"c2_c3_c5_si6_angle_degrees": -135, "energy_kj_per_mol": 12.6}
{"c2_c3_c5_si6_angle_degrees": -120, "energy_kj_per_mol": 14.2}
{"c2_c3_c5_si6_angle_degrees": -105, "energy_kj_per_mol": 11.4}
{"c2_c3_c5_si6_angle_degrees": -90, "energy_kj_per_mol": 6.6}
{"c2_c3_c5_si6_angle_degrees": -75, "energy_kj_per_mol": 3.3}
{"c2_c3_c5_si6_angle_degrees": -60, "energy_kj_per_mol": 2.2}
{"c2_c3_c5_si6_angle_degrees": -45, "energy_kj_per_mol": 3.8}
{"c2_c3_c5_si6_angle_degrees": -30, "energy_kj_per_mol": 8.9}
{"c2_c3_c5_si6_angle_degrees": -15, "energy_kj_per_mol": 14.2}
{"c2_c3_c5_si6_angle_degrees": 0, "energy_kj_per_mol": 15.7}
{"c2_c3_c5_si6_angle_degrees": 15, "energy_kj_per_mol": 12.1}
{"c2_c3_c5_si6_angle_degrees": 30, "energy_kj_per_mol": 6.4}
{"c2_c3_c5_si6_angle_degrees": 45, "energy_kj_per_mol": 1.7}
{"c2_c3_c5_si6_angle_degrees": 60, "energy_kj_per_mol": 0.0}
{"c2_c3_c5_si6_angle_degrees": 75, "energy_kj_per_mol": 1.7}
{"c2_c3_c5_si6_angle_degrees": 90, "energy_kj_per_mol": 6.4}
{"c2_c3_c5_si6_angle_degrees": 105, "energy_kj_per_mol": 11.7}
{"c2_c3_c5_si6_angle_degrees": 120, "energy_kj_per_mol": 13.6}
{"c2_c3_c5_si6_angle_degrees": 135, "energy_kj_per_mol": 10.4}
{"c2_c3_c5_si6_angle_degrees": 150, "energy_kj_per_mol": 5.0}
{"c2_c3_c5_si6_angle_degrees": 165, "energy_kj_per_mol": 1.4}
{"c2_c3_c5_si6_angle_degrees": 180, "energy_kj_per_mol": 1.0}